Torsional energies, calculated (isolated molecules, the rest relaxed at each angle, atoms numbered as in the SMILES, hydrogens last, machine-learned potential, ±0.004 eV)

Oc1ccon1

H7-O1-C2-C3 angle (degrees)  relative energy (eV)
-120                         0.176
-60                          0.226
0                            0.165
60                           0.226
120                          0.176
180                          0.000

COc1ccc(C2=CC(=O)OC2=O)cc1

C1-O2-C3-C4 angle (degrees)  relative energy (eV)
-120                         0.158
-60                          0.159
0                            0.016
60                           0.159
120                          0.158
180                          0.000

CC(=O)[C@@H]1C=CC1

C1-C2-C4-C5 angle (degrees)  relative energy (eV)
-120                         0.040
-60                          0.005
0                            0.035
60                           0.017
120                          0.069
180                          0.010